Acidities of CC(C)c1ccc(N)s1, calculated (isolated molecules, 298.15 K, ±2 kJ/mol):

ion formed: atom; deprotonation enthalpy (kJ/mol)
CC(C)c1ccc([NH-])s1: N; 1511.2